## Tautomers (computed, isolated molecules, 298.15 K, machine-learned potential, ±0.7 kcal/mol)

| tautomer A | tautomer B | ΔH (A to B) (kcal/mol) | ΔG (A to B) (kcal/mol) |
| --- | --- | --- | --- |
| C=Cc1cc(OC(=C)O)ccc1C(C)C | C=Cc1cc(OC(C)=O)ccc1C(C)C | -24.0 | -24.7 |